Reaction enthalpies from bond strengths (calculated, gas phase, 298.15 K, bond dissociation enthalpies in kcal/mol, ±0.5 kcal/mol)

CC(=O)N=CB(O)O + BrBr (bromine) → Br (hydrogen bromide) + O=C(CBr)N=CB(O)O; broken H-C in CC(=O)N=CB(O)O 96.9, Br-Br in BrBr (bromine) 46.0; formed H-Br in Br (hydrogen bromide) 87.2, C-Br in O=C(CBr)N=CB(O)O 62.4; ΔH 142.9 - 149.6 = -6.7 kcal/mol

CC(C)(C)C1=CCCC1C(F)(F)F + N (ammonia) → CC(C)(C)N + FC(F)(F)C1C=CCC1; broken C-C in CC(C)(C)C1=CCCC1C(F)(F)F 100.5, N-H in N (ammonia) 107.2; formed C-N in CC(C)(C)N 85.8, C-H in FC(F)(F)C1C=CCC1 115.3; ΔH 207.7 - 201.1 = 6.6 kcal/mol

C#Cc1nc(C2CC2)c[nH]1 + C (methane) → C#CC (propyne) + c1nc(C2CC2)c[nH]1; broken C-C in C#Cc1nc(C2CC2)c[nH]1 141.2, C-H in C (methane) 104.7; formed C-C in C#CC (propyne) 126.2, C-H in c1nc(C2CC2)c[nH]1 114.7; ΔH 245.9 - 240.9 = 5.0 kcal/mol